Geometry (computed, gas phase, Å, at the energy minimum):

O=C[C@@H]1C[C@@H]1/C=C\CCO, C8H12O2

Rotational constants (GHz): 1.932, 1.053, 0.773

22
O=C[C@@H]1C[C@@H]1/C=C\CCO C8H12O2
C -1.67 -0.07 -0.67
C 1.97 -0.71 1.66
H 2.63 -1.56 1.47
H 2.52 0.31 0.09
H -1.82 1.90 -1.63
O 2.46 0.46 1.04
H -2.70 0.57 -2.53
H 0.52 -1.37 0.20
H -2.23 -1.00 -0.67
C 0.60 0.70 -1.53
C -1.94 0.84 -1.81
H 2.00 -0.51 2.73
C 0.55 -1.07 1.25
H 0.25 -1.95 1.83
O 1.69 0.23 -1.81
H 0.53 1.66 -1.01
H -0.31 0.54 2.47
C -0.42 0.05 1.51
H -0.60 -0.84 -2.47
C -1.37 0.49 0.68
C -0.67 0.02 -1.82
H -2.00 1.31 1.01

O=C[C@@H]1C[C@@H]1/C=C\Cl, C6H7ClO

Rotational constants (GHz): 3.884, 0.841, 0.770

15
O=C[C@@H]1C[C@@H]1/C=C\Cl C6H7ClO
C -0.94 1.00 0.09
H 0.30 0.14 1.70
C 0.26 0.19 0.62
H 0.73 2.36 0.65
H 1.47 -3.00 -0.03
C 0.71 -1.02 -0.08
C -1.61 0.57 -1.15
C 1.13 -2.14 0.51
C 0.47 1.53 0.01
H 0.89 1.55 -0.99
H -2.71 0.50 -1.09
H -1.59 1.40 0.86
O -1.03 0.28 -2.17
H 0.71 -1.01 -1.16
Cl 1.20 -2.35 2.23

O=C[C@@H]1C[C@H]1/C=C/Cl, C6H7ClO

Rotational constants (GHz): 5.753, 0.599, 0.578

15
O=C[C@@H]1C[C@H]1/C=C/Cl C6H7ClO
C 0.83 0.34 -0.84
H -1.03 0.98 -1.83
C -0.84 -1.21 2.10
C -0.55 0.11 -1.40
H 2.46 1.81 -0.98
O 0.67 2.70 -0.84
H 1.55 -0.47 -0.91
H -0.73 -0.84 -1.88
C -0.37 0.11 0.08
H -1.14 -0.35 2.67
C -0.44 -1.15 0.83
C 1.36 1.71 -0.89
H -0.15 -2.06 0.32
Cl -0.93 -2.69 2.97
H -0.69 1.01 0.59

O=C/C=C/[C@@H]1C[C@@H]1Br, C6H7BrO

Rotational constants (GHz): 2.283, 0.705, 0.585

15
O=C/C=C/[C@@H]1C[C@@H]1Br C6H7BrO
C -1.29 -0.08 1.35
Br -0.76 -2.64 -0.00
H 2.48 0.50 -1.99
H -0.39 -0.35 1.89
C 1.37 0.50 -0.12
H -2.79 -1.17 0.11
C -1.73 -1.02 0.29
O 3.71 0.67 -0.40
H 0.19 0.36 -1.83
C 2.61 0.56 -0.89
C -1.13 0.31 -0.09
C 0.19 0.39 -0.74
H -2.05 0.41 1.94
H 1.45 0.55 0.96
H -1.86 1.00 -0.49

O=C/C=C/[C@@H]1C[C@H]1Br, C6H7BrO

Rotational constants (GHz): 5.103, 0.428, 0.420

15
O=C/C=C/[C@@H]1C[C@H]1Br C6H7BrO
H 0.33 -1.53 0.65
H -1.94 1.48 1.50
C 1.06 -0.93 0.10
C 2.33 -1.58 -0.22
H 3.05 -0.94 -0.78
O 2.61 -2.72 0.07
H 1.61 0.84 -0.83
C 0.82 0.33 -0.28
C -0.42 1.09 -0.07
C -1.73 0.43 -0.42
H -1.69 -0.58 -0.80
C -1.41 0.68 1.01
H -1.16 -0.17 1.62
Br -3.09 1.45 -1.27
H -0.37 2.15 -0.28

O=C/C=C\[C@@H]1C[C@H]1Br, C6H7BrO

Rotational constants (GHz): 2.933, 0.600, 0.539

15
O=C/C=C\[C@@H]1C[C@H]1Br C6H7BrO
H -2.79 0.98 -2.20
H 1.07 0.61 2.44
H 1.77 -1.66 0.46
O -2.61 0.62 -0.24
H -0.49 0.68 -2.76
H 1.26 0.05 -1.30
H 2.18 0.75 0.99
C 0.16 -0.12 0.55
C -2.14 0.71 -1.36
C 0.26 0.15 -0.88
C 1.33 0.27 1.45
H -0.82 -0.06 0.99
C -0.72 0.51 -1.72
C 1.09 -1.16 1.12
Br 0.44 -2.33 2.47